**Calculated conformers (gas phase, atoms numbered as in the SMILES, hydrogens last, from a machine-learned potential, ±0.004 eV)**

N[C@H]1COO[C@H]2[C@H](C1)C[C@@H](/C(=C/c1ccccc1)CO)C[C@@H]2Br

{"conformer": "1", "shape": "H24-N1-C2-C3 -58°; C9-C10-C11-C12 -7°; C11-C12-C13-C14 -45°; C10-C11-C19-O20 41°; C11-C19-O20-H44 177°; O5 on C6 equatorial; C8 on C7 equatorial; C11 on C10 axial; Br23 on C22 equatorial", "relative_energy_ev": 0.000}
{"conformer": "2", "shape": "H24-N1-C2-C3 171°; C9-C10-C11-C12 -149°; C11-C12-C13-C14 -142°; C10-C11-C19-O20 80°; C11-C19-O20-H44 -180°; O5 on C6 equatorial; C8 on C7 equatorial; C11 on C10 axial; Br23 on C22 equatorial", "relative_energy_ev": 0.045}
{"conformer": "3", "shape": "H24-N1-C2-C3 -71°; C9-C10-C11-C12 -114°; C11-C12-C13-C14 -54°; C10-C11-C19-O20 -75°; C11-C19-O20-H44 -66°", "relative_energy_ev": 0.100}
{"conformer": "4", "shape": "H24-N1-C2-C3 -72°; C9-C10-C11-C12 -93°; C11-C12-C13-C14 47°; C10-C11-C19-O20 -48°; C11-C19-O20-H44 -76°", "relative_energy_ev": 0.116}
{"conformer": "5", "shape": "H24-N1-C2-C3 54°; C9-C10-C11-C12 -67°; C11-C12-C13-C14 -112°; C10-C11-C19-O20 -84°; C11-C19-O20-H44 -68°; O5 on C6 equatorial; C8 on C7 equatorial; C11 on C10 axial; Br23 on C22 equatorial", "relative_energy_ev": 0.126}

N[C@H]1COO[C@H]2[C@H](C1)C[C@@H](/C(=C\c1ccccc1)CO)C[C@H]2Br

{"conformer": "1", "shape": "H24-N1-C2-C3 -73°; C9-C10-C11-C12 -109°; C11-C12-C13-C14 45°; C10-C11-C19-O20 -72°; C11-C19-O20-H44 -60°", "relative_energy_ev": 0.000}
{"conformer": "2", "shape": "H24-N1-C2-C3 171°; C9-C10-C11-C12 -108°; C11-C12-C13-C14 48°; C10-C11-C19-O20 79°; C11-C19-O20-H44 56°", "relative_energy_ev": 0.024}
{"conformer": "3", "shape": "H24-N1-C2-C3 172°; C9-C10-C11-C12 -108°; C11-C12-C13-C14 -135°; C10-C11-C19-O20 -171°; C11-C19-O20-H44 -172°", "relative_energy_ev": 0.051}
{"conformer": "4", "shape": "H24-N1-C2-C3 172°; C9-C10-C11-C12 -109°; C11-C12-C13-C14 -134°; C10-C11-C19-O20 -170°; C11-C19-O20-H44 61°", "relative_energy_ev": 0.070}
{"conformer": "5", "shape": "H24-N1-C2-C3 172°; C9-C10-C11-C12 -104°; C11-C12-C13-C14 -134°; C10-C11-C19-O20 -56°; C11-C19-O20-H44 173°", "relative_energy_ev": 0.074}

O=C[C@H](/C=C/c1ccc(Cl)cc1)C(F)(F)F

{"conformer": "1", "shape": "O1-C2-C3-C4 -112°; C2-C3-C4-C5 111°; C4-C5-C6-C7 -16°; C2-C3-C13-F14 -176°", "relative_energy_ev": 0.000}
{"conformer": "2", "shape": "O1-C2-C3-C4 -6°; C2-C3-C4-C5 128°; C4-C5-C6-C7 -164°; C2-C3-C13-F14 64°", "relative_energy_ev": 0.001}
{"conformer": "3", "shape": "O1-C2-C3-C4 -88°; C2-C3-C4-C5 -114°; C4-C5-C6-C7 -13°; C2-C3-C13-F14 60°", "relative_energy_ev": 0.050}
{"conformer": "4", "shape": "O1-C2-C3-C4 -20°; C2-C3-C4-C5 -130°; C4-C5-C6-C7 163°; C2-C3-C13-F14 -174°", "relative_energy_ev": 0.067}

COCN(C)/C=C/c1ccc(F)cc1

{"conformer": "1", "shape": "C1-O2-C3-N4 -67°; O2-C3-N4-C5 -61°; C3-N4-C6-C7 -156°; C6-C7-C8-C9 -155°", "relative_energy_ev": 0.000}
{"conformer": "2", "shape": "C1-O2-C3-N4 -68°; O2-C3-N4-C5 -62°; C3-N4-C6-C7 -160°; C6-C7-C8-C9 -19°", "relative_energy_ev": 0.009}
{"conformer": "3", "shape": "C1-O2-C3-N4 178°; O2-C3-N4-C5 -69°; C3-N4-C6-C7 -155°; C6-C7-C8-C9 -15°", "relative_energy_ev": 0.060}
{"conformer": "4", "shape": "C1-O2-C3-N4 62°; O2-C3-N4-C5 -95°; C3-N4-C6-C7 -166°; C6-C7-C8-C9 -18°", "relative_energy_ev": 0.061}

COCN(C)/C=C\c1ccc(F)cc1

{"conformer": "1", "shape": "C1-O2-C3-N4 -69°; O2-C3-N4-C5 -75°; C3-N4-C6-C7 -159°; C6-C7-C8-C9 46°", "relative_energy_ev": 0.000}
{"conformer": "2", "shape": "C1-O2-C3-N4 65°; O2-C3-N4-C5 -165°; C3-N4-C6-C7 -169°; C6-C7-C8-C9 21°", "relative_energy_ev": 0.037}
{"conformer": "3", "shape": "C1-O2-C3-N4 -178°; O2-C3-N4-C5 -80°; C3-N4-C6-C7 -46°; C6-C7-C8-C9 -27°", "relative_energy_ev": 0.055}
{"conformer": "4", "shape": "C1-O2-C3-N4 178°; O2-C3-N4-C5 -68°; C3-N4-C6-C7 8°; C6-C7-C8-C9 -80°", "relative_energy_ev": 0.056}

OCc1cccc(OC(F)(F)F)c1Cl

{"conformer": "1", "shape": "H15-O1-C2-C3 69°; O1-C2-C3-C4 107°; C6-C7-O8-C9 -81°; C7-O8-C9-F10 68°", "relative_energy_ev": 0.000}
{"conformer": "2", "shape": "H15-O1-C2-C3 180°; O1-C2-C3-C4 1°; C6-C7-O8-C9 -80°; C7-O8-C9-F10 -173°", "relative_energy_ev": 0.001}
{"conformer": "3", "shape": "H15-O1-C2-C3 76°; O1-C2-C3-C4 7°; C6-C7-O8-C9 -80°; C7-O8-C9-F10 -174°", "relative_energy_ev": 0.009}
{"conformer": "4", "shape": "H15-O1-C2-C3 69°; O1-C2-C3-C4 108°; C6-C7-O8-C9 0°; C7-O8-C9-F10 -61°", "relative_energy_ev": 0.026}
{"conformer": "5", "shape": "H15-O1-C2-C3 180°; O1-C2-C3-C4 0°; C6-C7-O8-C9 0°; C7-O8-C9-F10 -60°", "relative_energy_ev": 0.032}